Computed bond lengths and angles (isolated molecules, atoms numbered as in the SMILES, hydrogens last)

**N[C@H]1CC[C@@H](c2ccc([N+](=O)[O-])cc2)C1**

bond: length (Å)
- N1-C2: 1.467
- C2-C3: 1.526
- C3-C4: 1.525
- C4-C5: 1.544
- C5-C6: 1.504
- C6:C7: 1.394
- C7:C8: 1.390
- C8:C9: 1.384
- C9-N10: 1.466
- N10=O11: 1.223
- N10-O12: 1.223
- C9:C13: 1.388
- C13:C14: 1.386
- C5-C15: 1.556
- C15-C2: 1.532
- C14:C6: 1.400
- N1-H16: 1.013
- N1-H17: 1.012
- C2-H18: 1.094
- C3-H19: 1.092
- C3-H20: 1.090
- C4-H21: 1.089
- C4-H22: 1.089
- C5-H23: 1.091
- C7-H24: 1.082
- C8-H25: 1.078
- C13-H26: 1.078
- C14-H27: 1.083
- C15-H28: 1.090
- C15-H29: 1.090

angle: value (degrees)
- N1-C2-C3: 108.9
- N1-C2-C15: 108.9
- C3-C2-C15: 103.3
- C2-C3-C4: 103.3
- C3-C4-C5: 104.0
- C4-C5-C6: 113.1
- C4-C5-C15: 104.9
- C6-C5-C15: 114.2
- C5-C6-C7: 120.9
- C5-C6-C14: 120.3
- C7-C6-C14: 118.8
- C6-C7-C8: 121.2
- C7-C8-C9: 118.3
- C8-C9-N10: 118.9

**c1ccc(O[C@]23CCCCN[C@@H]2CCNC3)nc1**

bond: length (Å)
- C1:C2: 1.398
- C2:C3: 1.377
- C3:C4: 1.406
- C4-O5: 1.346
- O5-C6: 1.455
- C6-C7: 1.525
- C7-C8: 1.527
- C8-C9: 1.526
- C9-C10: 1.534
- C10-N11: 1.454
- N11-C12: 1.455
- C12-C13: 1.529
- C13-C14: 1.522
- C14-N15: 1.458
- N15-C16: 1.449
- C4:N17: 1.321
- N17:C18: 1.345
- C18:C1: 1.379
- C12-C6: 1.547
- C16-C6: 1.538
- C1-H19: 1.079
- C2-H20: 1.081
- C3-H21: 1.080
- C7-H22: 1.095
- C7-H23: 1.089
- C8-H24: 1.091
- C8-H25: 1.094
- C9-H26: 1.092
- C9-H27: 1.093
- C10-H28: 1.091
- C10-H29: 1.093
- N11-H30: 1.010
- C12-H31: 1.096
- C13-H32: 1.092
- C13-H33: 1.091
- C14-H34: 1.090
- C14-H35: 1.094
- N15-H36: 1.013
- C16-H37: 1.086
- C16-H38: 1.095
- C18-H39: 1.082

angle: value (degrees)
- C2-C1-C18: 117.9
- C1-C2-C3: 119.2
- C2-C3-C4: 118.2
- C3-C4-O5: 114.7
- C3-C4-N17: 123.5
- O5-C4-N17: 121.8
- C4-O5-C6: 124.5
- O5-C6-C7: 111.1
- O5-C6-C12: 101.5
- O5-C6-C16: 111.6
- C7-C6-C12: 114.4
- C7-C6-C16: 109.1
- C12-C6-C16: 109.1
- C6-C7-C8: 117.6

**C[C@H](C[C@H](O)c1ncn[nH]1)O/N=C(/B(O)O)c1nnns1**

bond: length (Å)
- C1-C2: 1.516
- C2-C3: 1.525
- C3-C4: 1.528
- C4-O5: 1.427
- C4-C6: 1.497
- C6:N7: 1.322
- N7:C8: 1.362
- C8:N9: 1.318
- N9:N10: 1.352
- C2-O11: 1.446
- O11-N12: 1.379
- N12=C13: 1.290
- C13-B14: 1.608
- B14-O15: 1.350
- B14-O16: 1.342
- C13-C17: 1.464
- C17:N18: 1.320
- N18:N19: 1.349
- N19:N20: 1.283
- N20:S21: 1.665
- N10:C6: 1.341
- S21:C17: 1.701
- C1-H22: 1.090
- C1-H23: 1.089
- C1-H24: 1.086
- C2-H25: 1.090
- C3-H26: 1.090
- C3-H27: 1.093
- C4-H28: 1.088
- O5-H29: 0.960
- C8-H30: 1.075
- N10-H31: 1.005
- O15-H32: 0.966
- O16-H33: 0.975

angle: value (degrees)
- C1-C2-C3: 116.4
- C1-C2-O11: 110.7
- C3-C2-O11: 112.1
- C2-C3-C4: 120.4
- C3-C4-O5: 103.9
- C3-C4-C6: 115.1
- O5-C4-C6: 109.2
- C4-C6-N7: 127.5
- C4-C6-N10: 123.3
- N7-C6-N10: 109.2
- C6-N7-C8: 103.2
- N7-C8-N9: 114.8
- C8-N9-N10: 101.9
- N9-N10-C6: 110.9

**C[C@H](C[C@@H](O)c1ncn[nH]1)O/N=C(\B(O)O)c1nnns1**

bond: length (Å)
- C1-C2: 1.511
- C2-C3: 1.516
- C3-C4: 1.531
- C4-O5: 1.417
- C4-C6: 1.496
- C6:N7: 1.324
- N7:C8: 1.360
- C8:N9: 1.320
- N9:N10: 1.352
- C2-O11: 1.455
- O11-N12: 1.370
- N12=C13: 1.292
- C13-B14: 1.587
- B14-O15: 1.346
- B14-O16: 1.358
- C13-C17: 1.475
- C17:N18: 1.319
- N18:N19: 1.349
- N19:N20: 1.280
- N20:S21: 1.668
- N10:C6: 1.337
- S21:C17: 1.699
- C1-H22: 1.090
- C1-H23: 1.088
- C1-H24: 1.088
- C2-H25: 1.091
- C3-H26: 1.091
- C3-H27: 1.093
- C4-H28: 1.088
- O5-H29: 0.964
- C8-H30: 1.076
- N10-H31: 1.018
- O15-H32: 0.964
- O16-H33: 0.960

angle: value (degrees)
- C1-C2-C3: 112.2
- C1-C2-O11: 105.0
- C3-C2-O11: 111.1
- C2-C3-C4: 117.0
- C3-C4-O5: 109.0
- C3-C4-C6: 111.3
- O5-C4-C6: 109.5
- C4-C6-N7: 122.8
- C4-C6-N10: 127.0
- N7-C6-N10: 110.2
- C6-N7-C8: 102.5
- N7-C8-N9: 115.0
- C8-N9-N10: 102.2
- N9-N10-C6: 110.1